Heats of reaction, computed (gas phase, 298.15 K, ±3 kJ/mol):

reaction	type	heat of reaction (kJ/mol)
O=C1CCC(C2CC2)N1 + chlorine (ClCl) -> O=C1CCC(C2(Cl)CC2)N1 + hydrogen chloride (Cl)	chlorination of a saturated carbon	-123
O=C1CCC(C2CC2)N1 + hydrogen ([H][H]) -> CC(C)C1CCC(=O)N1	opening of the three-membered ring with hydrogen	-156